Enthalpies of homolysis, calculated (isolated molecules, 298.15 K, some bonds left out, machine-learned potential, ±2 kJ/mol):

**CCCn1ncnn1**

bond: radicals formed; enthalpy of homolysis (kJ/mol)
C-C: [CH2]C + [CH2]n1ncnn1; 360
C-C: [CH3] + [CH2]Cn1ncnn1; 385
C-H: CC[CH]n1ncnn1 + [H]; 395
C-H: C[CH]Cn1ncnn1 + [H]; 419
C-H: [CH2]CCn1ncnn1 + [H]; 426
C-N: [CH2]CC + C1=N[N]N=N1; 435
C-H: CCCn1n[c]nn1 + [H]; 506

**CCN(C)C1CCCC1**

C-N: CC[N]C + [CH]1CCCC1; 313
C-N: CC[N]C1CCCC1 + [CH3]; 318
C-N: [CH2]C + C[N]C1CCCC1; 322
C-C: [CH3] + [CH2]N(C)C1CCCC1; 338
C-H: CCN(C)[C]1CCCC1 + [H]; 373
C-H: C[CH]N(C)C1CCCC1 + [H]; 385
C-H: [CH2]N(CC)C1CCCC1 + [H]; 386
C-H: CCN(C)C1C[CH]CC1 + [H]; 401
C-H: CCN(C)C1[CH]CCC1 + [H]; 407
C-H: [CH2]CN(C)C1CCCC1 + [H]; 422

**CCN(C)c1cnsc1**

C-N: CC[N]c1cnsc1 + [CH3]; 286
C-N: [CH2]C + C[N]c1cnsc1; 290
C-C: [CH3] + [CH2]N(C)c1cnsc1; 336
C-H: [CH2]N(CC)c1cnsc1 + [H]; 381
C-H: C[CH]N(C)c1cnsc1 + [H]; 383
C-N: CC[N]C + [c]1cnsc1; 403
C-H: [CH2]CN(C)c1cnsc1 + [H]; 426
C-H: CCN(C)c1[c]nsc1 + [H]; 458
C-H: CCN(C)c1[c]snc1 + [H]; 487

**CCN(N)c1cnco1**

N-N: CC[N]c1cnco1 + [NH2]; 190
C-N: [CH2]C + N[N]c1cnco1; 234
N-H: CCN([NH])c1cnco1 + [H]; 341
C-C: [CH3] + [CH2]N(N)c1cnco1; 351
C-N: CC[N]N + [c]1cnco1; 377
C-H: C[CH]N(N)c1cnco1 + [H]; 393
C-H: [CH2]CN(N)c1cnco1 + [H]; 429
C-H: CCN(N)c1cn[c]o1 + [H]; 497
C-H: CCN(N)c1[c]nco1 + [H]; 500

**CCN(N)c1ncno1**

N-N: CC[N]c1ncno1 + [NH2]; 256
C-N: [CH2]C + N[N]c1ncno1; 266
N-H: CCN([NH])c1ncno1 + [H]; 347
C-C: [CH3] + [CH2]N(N)c1ncno1; 353
C-H: C[CH]N(N)c1ncno1 + [H]; 395
C-N: CC[N]N + [c]1ncno1; 401
C-H: [CH2]CN(N)c1ncno1 + [H]; 431
C-H: CCN(N)c1n[c]no1 + [H]; 492

**CCN(O)C1CCS1**

N-O: CC[N]C1CCS1 + [OH]; 260
C-N: CC[N]O + [CH]1CCS1; 279
C-N: [CH2]C + O[N]C1CCS1; 297
O-H: CCN([O])C1CCS1 + [H]; 315
C-C: [CH3] + [CH2]N(O)C1CCS1; 368
C-H: CCN(O)[C]1CCS1 + [H]; 385
C-H: C[CH]N(O)C1CCS1 + [H]; 393
C-H: CCN(O)C1C[CH]S1 + [H]; 393
C-H: CCN(O)C1[CH]CS1 + [H]; 415
C-H: [CH2]CN(O)C1CCS1 + [H]; 424

**CCN1CCCC1Br**

C-Br: CCN1[CH]CCC1 + [Br]; 296
C-C: [CH3] + [CH2]N1CCCC1Br; 348
C-N: [CH2]C + BrC1CCC[N]1; 351
C-H: C[CH]N1CCCC1Br + [H]; 384
C-H: CCN1[CH]CCC1Br + [H]; 386
C-H: CCN1CCC[C]1Br + [H]; 405
C-H: CCN1C[CH]CC1Br + [H]; 412
C-H: [CH2]CN1CCCC1Br + [H]; 427

**CCN1CCCCCC1**

C-N: [CH2]C + C1CCC[N]CC1; 325
C-C: [CH3] + [CH2]N1CCCCCC1; 334
C-H: C[CH]N1CCCCCC1 + [H]; 380
C-H: CCN1[CH]CCCCC1 + [H]; 382
C-H: CCN1C[CH]CCCC1 + [H]; 401
C-H: CCN1CC[CH]CCC1 + [H]; 406
C-H: [CH2]CN1CCCCCC1 + [H]; 422